# Conformers, computed (isolated molecules, atoms numbered as in the SMILES, hydrogens last, ±0.4 kJ/mol)

## C1CCC(C2CC2)C1 (cyclopropylcyclopentane)

conformer: shape | relative energy (kJ/mol)
- 1: C3-C4-C5-C6 85° | 0.0
- 2: C3-C4-C5-C6 -159° | 3.0
- 3: C3-C4-C5-C6 -29° | 3.6

## C1CCC(C2CCC2)C1 (cyclobutylcyclopentane)

- 1: C3-C4-C5-C6 67° | 0.0
- 2: C3-C4-C5-C6 -177° | 2.1
- 3: C3-C4-C5-C6 168° | 2.4
- 4: C3-C4-C5-C6 179° | 5.7